# Enthalpies of homolysis (calculated, gas phase, 298.15 K, ±0.5 kcal/mol)

## CSc1cncc(C(=O)O)c1

bond: radicals formed | enthalpy of homolysis (kcal/mol)
C-S: [CH3] + O=C(O)c1cncc([S])c1 | 69.1
C-S: C[S] + O=C(O)c1c[c]cnc1 | 87.1
C-C: CSc1c[c]cnc1 + O=[C]O | 106.6
C-O: CSc1cncc([C]=O)c1 + [OH] | 109.9
C-H: [CH2]Sc1cncc(C(=O)O)c1 + [H] | 94.8
C-H: CSc1[c]ncc(C(=O)O)c1 + [H] | 107.4
C-H: CSc1cn[c]c(C(=O)O)c1 + [H] | 109.3
O-H: CSc1cncc(C([O])=O)c1 + [H] | 110.5
C-H: CSc1[c]c(C(=O)O)cnc1 + [H] | 113.3

## CSc1cncc(C(C)=O)c1

C-S: [CH3] + CC(=O)c1cncc([S])c1 | 69.2
C-S: C[S] + CC(=O)c1c[c]cnc1 | 87.0
C-C: CSc1c[c]cnc1 + C[C]=O | 98.2
C-C: CSc1cncc([C]=O)c1 + [CH3] | 85.9
C-H: [CH2]Sc1cncc(C(C)=O)c1 + [H] | 95.2
C-H: CSc1[c]ncc(C(C)=O)c1 + [H] | 107.4
C-H: CSc1cn[c]c(C(C)=O)c1 + [H] | 107.2
C-H: [CH2]C(=O)c1cncc(SC)c1 + [H] | 96.6
C-H: CSc1[c]c(C(C)=O)cnc1 + [H] | 112.9

## CSc1cncc(C(C)C)c1

C-S: [CH3] + CC(C)c1cncc([S])c1 | 67.2
C-S: C[S] + CC(C)c1c[c]cnc1 | 86.2
C-C: CSc1c[c]cnc1 + C[CH]C | 101.4
C-C: C[CH]c1cncc(SC)c1 + [CH3] | 76.7
C-H: [CH2]Sc1cncc(C(C)C)c1 + [H] | 94.1
C-H: CSc1[c]ncc(C(C)C)c1 + [H] | 106.1
C-H: CSc1cn[c]c(C(C)C)c1 + [H] | 106.7
C-H: CSc1cncc([C](C)C)c1 + [H] | 87.1
C-H: [CH2]C(C)c1cncc(SC)c1 + [H] | 101.6
C-H: CSc1[c]c(C(C)C)cnc1 + [H] | 110.8

## CSc1cncc(C(F)(F)F)c1

C-S: [CH3] + FC(F)(F)c1cncc([S])c1 | 69.1
C-S: C[S] + FC(F)(F)c1c[c]cnc1 | 87.2
C-C: CSc1c[c]cnc1 + F[C](F)F | 109.6
C-F: CSc1cncc([C](F)F)c1 + [F] | 119.4
C-H: [CH2]Sc1cncc(C(F)(F)F)c1 + [H] | 95.0
C-H: CSc1[c]ncc(C(F)(F)F)c1 + [H] | 107.0
C-H: CSc1cn[c]c(C(F)(F)F)c1 + [H] | 108.9
C-H: CSc1[c]c(C(F)(F)F)cnc1 + [H] | 113.1